Geometry (calculated, gas phase, Å, at the energy minimum)

**CC(=O)N[C@](N)(O)C[SiH3], C4H12N2O2Si**

Rotational constants (GHz): 1.810, 0.968, 0.804

21
C4H12N2O2Si
C 1.7074 2.0851 1.3278
C 0.8549 0.8448 1.3361
O 1.0459 -0.0606 2.1426
N -0.1308 0.7891 0.4134
C -0.9756 -0.3941 0.2272
N -2.0543 0.0354 -0.6155
O -1.4705 -0.8028 1.4752
C -0.1894 -1.5147 -0.4539
Si 0.3074 -1.1729 -2.2320
H 2.7318 1.7949 1.1052
H 1.6941 2.5209 2.3233
H 1.3766 2.8237 0.6021
H -0.2094 1.5075 -0.2840
H -2.6930 0.5945 -0.0621
H -2.5686 -0.7705 -0.9450
H -0.6959 -0.8727 2.0564
H -0.7976 -2.4215 -0.4148
H 0.7005 -1.7123 0.1458
H 0.8829 0.1810 -2.3649
H -0.8456 -1.2963 -3.1432
H 1.3291 -2.1584 -2.6398

**CC(=O)O[C@H](O)C(=O)Cc1ccncc1, C10H11NO4**

Rotational constants (GHz): 0.899, 0.521, 0.407

26
C10H11NO4
C 0.5855 -2.4171 -1.0526
C 1.0647 -1.0209 -1.2937
O 0.8822 -0.3734 -2.2931
O 1.7167 -0.5491 -0.2064
C 2.2830 0.7763 -0.2997
O 3.5142 0.7843 0.2870
C 1.3056 1.6823 0.4567
O 1.6450 2.1396 1.5247
C -0.0626 1.9104 -0.1357
C -1.0412 0.8443 0.3061
C -1.1480 0.4600 1.6398
C -2.0617 -0.5283 1.9826
N -2.8636 -1.1403 1.1060
C -2.7620 -0.7547 -0.1673
C -1.8742 0.2180 -0.6140
H 0.1598 -2.8152 -1.9664
H 1.4056 -3.0399 -0.7045
H -0.1734 -2.3934 -0.2709
H 2.3568 1.0393 -1.3524
H 3.3885 1.1040 1.1915
H -0.4037 2.8868 0.2078
H 0.0019 1.9103 -1.2232
H -0.5253 0.9119 2.3999
H -2.1540 -0.8473 3.0126
H -3.4169 -1.2543 -0.8698
H -1.8228 0.4664 -1.6650